A relaxed molecule: calculated positions (Å); atoms in the order of the SMILES, hydrogens last

CS/C=C(\O)CCC(C)=O:

{"atoms": ["C", "S", "C", "C", "O", "C", "C", "C", "C", "O", "H", "H", "H", "H", "H", "H", "H", "H", "H", "H", "H", "H"],
 "positions": [[-3.357, 0.457, 0.456], [-3.051, -0.963, -0.625], [-1.467, -0.543, -1.253], [-0.37, -1.181, -0.814], [-0.403, -2.137, 0.147], [1.014, -0.921, -1.308], [1.918, -0.396, -0.2], [1.601, 1.031, 0.202], [2.136, 1.478, 1.538], [0.964, 1.771, -0.515], [-3.37, 1.373, -0.129], [-2.595, 0.521, 1.227], [-4.332, 0.305, 0.913], [-1.378, 0.228, -2.002], [-1.334, -2.234, 0.406], [1.423, -1.857, -1.69], [0.974, -0.202, -2.123], [2.962, -0.402, -0.527], [1.87, -1.039, 0.68], [1.614, 0.937, 2.328], [3.194, 1.23, 1.626], [1.987, 2.546, 1.663]]}

Double bonds: C3=C4, C8=O10

Angles: C1–S2–C3 100°, S2–C3–C4 120°, C3–C4–O5 123°, C3–C4–C6 125°, O5–C4–C6 112°, C4–C6–C7 112°, C6–C7–C8 113°, C7–C8–C9 116°, C7–C8–O10 122°, C9–C8–O10 122°

C3=C4 Z: S2 and O5 on the same side